## Isomers of C7H13N3O4 (computed, isolated molecules, 298.15 K, from a machine-learned potential, ±0.6 kcal/mol)

isomer: relative enthalpy (kcal/mol)
- C[C@H]1C[C@](C)([N+](=O)[O-])O[C@@H](C(N)=O)N1: 84.7
- CO[C@](O)(c1nnc[nH]1)[C@H](O)CCO: 59.7
- COC(=O)[C@H](N)C(=O)NCNC(C)=O: 14.8
- COC(=O)CNC(=O)[C@H](N)NC(C)=O: 11.0
- CC(=O)NCOC(=O)[C@H](N)NC(C)=O: 10.9
- COC(=O)CNC(=O)NCNC(C)=O: 7.6
- CC(=O)NCNC(=O)[C@H](N)OC(C)=O: 5.7
- CC(=O)N[C@H](N)C(=O)NCOC(C)=O: 5.3
- CC(=O)NCNC(=O)OCNC(C)=O: 0.7
- CC(=O)NCNC(=O)NCOC(C)=O: 0.5
- CC(=O)NCNC(=O)[C@H](N)CC(=O)O: 0.4
- CC(=O)N[C@H](N)C(=O)NCCC(=O)O: 0.0